Bonds broken and formed (computed, isolated molecules, 298.15 K, bond dissociation enthalpies in kJ/mol, from a machine-learned potential, ±1.9 kJ/mol):

CC1COC(N)C1 + C → CC1COC(C)C1 + N
Broken: C-N in CC1COC(N)C1 366.9, C-H in C 438.0
Formed: C-C in CC1COC(C)C1 359.5, N-H in N 448.6
ΔH = 804.9 - 808.1 = -3.2 kJ/mol